Conformers of Cn1nnnc1SC[C@@H]1CN[C@@]2(OC(F)(F)F)CS[C@@H]2C1 (computed, gas phase, atoms numbered as in the SMILES, hydrogens last, ±0.4 kJ/mol)

conformer: shape | energy above the lowest (kJ/mol)
1: N5-C6-S7-C8 -1°; C6-S7-C8-C9 -77°; S7-C8-C9-C10 -66°; N11-C12-O13-C14 84°; C12-O13-C14-F15 87°; C8 on C9 equatorial; O13 on C12 axial; C18 on C12 equatorial; S19 on C20 equatorial | 0.00
2: N5-C6-S7-C8 -25°; C6-S7-C8-C9 -89°; S7-C8-C9-C10 67°; N11-C12-O13-C14 82°; C12-O13-C14-F15 -152°; C8 on C9 equatorial; O13 on C12 axial; C18 on C12 equatorial; S19 on C20 equatorial | 0.93
3: N5-C6-S7-C8 1°; C6-S7-C8-C9 76°; S7-C8-C9-C10 -168°; N11-C12-O13-C14 57°; C12-O13-C14-F15 -89°; C8 on C9 equatorial; O13 on C12 axial; C18 on C12 equatorial; S19 on C20 equatorial | 11.75
4: N5-C6-S7-C8 -1°; C6-S7-C8-C9 -75°; S7-C8-C9-C10 -64°; N11-C12-O13-C14 57°; C12-O13-C14-F15 153°; C8 on C9 equatorial; O13 on C12 axial; C18 on C12 equatorial; S19 on C20 equatorial | 12.92
5: N5-C6-S7-C8 0°; C6-S7-C8-C9 -76°; S7-C8-C9-C10 -65°; N11-C12-O13-C14 57°; C12-O13-C14-F15 155°; C8 on C9 equatorial; O13 on C12 axial; C18 on C12 equatorial; S19 on C20 equatorial | 12.96